Calculated bond dissociation enthalpies (isolated molecules, 298.15 K, machine-learned potential, ±0.017 eV)

N=CCCO:

bond	radicals formed	bond dissociation enthalpy (eV)
O-H	N=CCC[O] + [H]	4.736
C-O	[CH2]CC=N + [OH]	4.232
C-H	N=[C]CCO + [H]	4.169
C-H	N=CC[CH]O + [H]	4.103
C-C	[CH]=N + [CH2]CO	4.003
N-H	[N]=CCCO + [H]	3.961
C-H	N=C[CH]CO + [H]	3.911
C-C	[CH2]C=N + [CH2]O	3.436

N=CCCl:

bond	radicals formed	bond dissociation enthalpy (eV)
C-H	N=[C]CCl + [H]	4.262
N-H	[N]=CCCl + [H]	3.967
C-H	N=C[CH]Cl + [H]	3.793
C-C	[CH]=N + [CH2]Cl	3.751
C-Cl	[CH2]C=N + [Cl]	3.157